Distorted molecules, computed positions (Å) and forces (eV/Å, ±0.009). Atoms in the order of the SMILES, hydrogens last

## C/N=C(/S)COC(F)(F)F

Energy above the relaxed shape: 1.169 eV

atom x y z Fx Fy Fz
C1 -1.459 -0.742 -1.272 -0.546 -0.428 -0.362
N2 -1.666 0.601 -0.757 -10.318 -7.461 -7.047
C3 -0.841 1.125 -0.224 12.932 8.398 8.430
S4 -0.947 2.830 0.477 -0.459 -0.698 -0.502
C5 0.658 0.655 0.122 -1.319 -0.363 -0.671
O6 0.501 -0.489 0.975 0.092 -0.024 -0.004
C7 1.630 -1.178 1.194 -0.039 0.001 0.019
F8 2.596 -0.424 1.727 0.000 0.004 -0.003
F9 2.131 -1.702 0.068 0.011 -0.008 -0.022
F10 1.359 -2.164 2.025 0.003 -0.022 0.018
H11 -0.413 -1.014 -1.427 -0.044 0.148 0.055
H12 -1.991 -0.829 -2.215 0.026 -0.052 0.009
H13 -1.895 -1.455 -0.573 0.002 0.045 -0.022
H14 -2.190 2.955 -0.002 -0.059 0.291 0.107
H15 1.136 0.360 -0.812 0.099 -0.020 0.018
H16 1.277 1.398 0.622 -0.381 0.192 -0.022

Bond to hydrogen, length, relaxed length, force on H away from its neighbour:
C1–H11 1.092 1.092 -0.087
C1–H12 1.086 1.086 -0.016
C1–H13 1.090 1.090 -0.044
S4–H14 1.338 1.338 0.044
C5–H15 1.090 1.090 0.033
C5–H16 1.089 1.089 -0.096

## CC(C)(C)C(=N)Cc1ccc(F)cc1

Energy above the relaxed shape: 0.574 eV

atom x y z Fx Fy Fz
C1 -2.810 0.393 -0.171 -1.255 0.767 -0.495
C2 -2.024 -0.877 -0.054 1.155 0.679 -0.193
C3 -2.084 -1.600 -1.381 1.263 -1.303 0.161
C4 -2.627 -1.691 1.010 -0.815 -2.417 1.239
C5 -0.561 -0.513 0.328 -1.977 0.574 -3.170
N6 -0.176 -0.667 1.481 0.386 -0.909 2.973
C7 0.256 0.088 -0.795 1.185 -1.449 0.241
C8 1.567 0.635 -0.345 -0.157 0.722 -0.038
C9 2.749 -0.105 -0.432 -0.086 3.103 1.360
C10 3.912 0.464 0.035 1.922 -0.125 0.457
C11 3.923 1.737 0.621 1.690 -0.547 -0.398
F12 5.114 2.274 1.046 -0.833 -0.654 -0.252
C13 2.812 2.490 0.705 -2.331 0.514 -0.233
C14 1.603 1.926 0.180 1.222 0.214 1.016
H15 -2.840 0.949 0.744 0.146 0.235 0.734
H16 -2.440 1.076 -0.925 0.166 0.058 -0.323
H17 -3.874 0.194 -0.419 0.592 -0.095 0.005
H18 -1.710 -0.987 -2.189 0.027 0.120 -0.245
H19 -1.447 -2.537 -1.329 -0.794 0.926 -0.183
H20 -3.103 -1.875 -1.594 -0.348 -0.178 -0.132
H21 -2.087 -2.665 1.151 -0.400 0.809 -0.181
H22 -3.678 -1.948 0.773 0.453 0.139 -0.074
H23 -2.646 -1.230 1.991 0.190 0.300 -0.016
H24 0.778 -0.388 1.605 0.706 0.353 0.142
H25 0.467 -0.720 -1.501 -0.169 0.044 -0.100
H26 -0.278 0.825 -1.323 -0.862 0.889 -0.591
H27 2.781 -1.041 -0.812 -0.093 -2.745 -1.206
H28 4.885 -0.073 -0.023 -0.899 0.422 0.031
H29 2.815 3.480 1.172 0.055 -0.441 -0.279
H30 0.695 2.491 0.328 -0.138 -0.005 -0.250

Bond to hydrogen, length, relaxed length, force on H away from its neighbour:
C1–H15 1.071 1.089 0.745
C1–H16 1.083 1.090 0.318
C1–H17 1.110 1.091 -0.551
C3–H18 1.081 1.090 0.261
C3–H19 1.134 1.091 -1.219
C3–H20 1.077 1.090 0.401
C4–H21 1.123 1.090 -0.917
C4–H22 1.108 1.090 -0.446
C4–H23 1.084 1.086 0.110
N6–H24 1.002 1.021 0.788
C7–H25 1.094 1.092 -0.001
C7–H26 1.052 1.092 1.357
C9–H27 1.011 1.082 2.993
C10–H28 1.113 1.079 -0.991
C13–H29 1.095 1.080 -0.518
C14–H30 1.080 1.082 0.079

## C#C[C@H](Br)COC(C)=O

Energy above the relaxed shape: 7.463 eV

atom x y z Fx Fy Fz
C1 2.974 -0.423 -2.665 -20.523 -5.183 25.050
C2 1.974 -0.604 -1.682 10.985 1.668 -10.885
C3 1.062 -0.753 -0.697 -4.763 -1.161 -0.977
Br4 0.304 -2.643 -0.695 0.349 0.296 0.055
C5 -0.147 0.158 -0.994 5.155 4.507 10.185
O6 -1.145 0.094 0.113 0.567 0.337 -0.524
C7 -0.825 0.665 1.354 2.967 0.004 -1.026
C8 -2.034 0.318 2.389 -1.902 -3.782 -16.259
O9 0.299 1.237 1.504 -4.541 -1.882 0.201
H10 3.444 -0.281 -3.316 12.271 3.693 -16.920
H11 1.417 -0.632 0.239 1.025 0.433 3.058
H12 0.418 1.298 -0.912 -1.732 -2.892 -0.146
H13 -0.475 0.124 -1.871 -3.606 -1.003 -6.872
H14 -2.874 0.863 1.846 0.602 -1.184 0.648
H15 -1.846 0.825 3.044 3.519 8.683 13.840
H16 -2.146 -0.692 2.380 -0.377 -2.535 0.574

Bond to hydrogen, length, relaxed length, force on H away from its neighbour:
C1–H10 0.815 1.062 21.225
C3–H11 1.008 1.086 3.251
C5–H12 1.275 1.088 -3.363
C5–H13 0.937 1.086 7.731
C8–H14 1.139 1.087 -1.319
C8–H15 0.849 1.083 16.635
C8–H16 1.016 1.088 2.556